Geometry (calculated, gas phase, Å, at the energy minimum):

**C=CCC(=C)/C=C/[Si](C)(C)C, C10H18Si**

Rotational constants (GHz): 1.873, 0.358, 0.336

29
C=CCC(=C)/C=C/[Si](C)(C)C C10H18Si
H 1.4762 1.8569 -0.7440
H 4.8420 1.1626 -0.0445
C 0.0164 0.1682 0.8260
C -3.0567 -0.2225 -1.8298
H -3.3525 0.7061 -1.3406
H -3.9624 -0.7862 -2.0589
H -0.9161 -2.5679 -2.5707
H 2.3446 1.8004 2.7342
C -0.3728 -0.2146 -0.4039
C -1.4305 -2.7882 -1.6341
H -2.5792 0.0370 -2.7758
C 4.4799 2.1138 0.3233
C 2.1033 1.3972 0.0258
H -2.1013 -2.2147 1.5211
H -3.0419 -0.7252 1.4106
C -2.7496 -1.6265 0.8706
Si -1.9044 -1.2152 -0.7430
H 2.5535 0.5147 -0.4363
H 2.8441 3.3239 0.7964
H -2.3142 -3.3823 -1.8726
C 1.2073 0.9556 1.1561
H -0.5820 -0.1226 1.6853
H -3.6527 -2.2099 0.6856
H 0.2488 0.0883 -1.2442
C 3.1752 2.3626 0.4187
H -0.7663 -3.4013 -1.0243
H 5.2165 2.8516 0.6061
C 1.4697 1.2395 2.4403
H 0.8050 0.8987 3.2224

**C=CCC(=C)/C=C/c1ccc(OC)cc1, C14H16O**

Rotational constants (GHz): 2.219, 0.187, 0.174

31
C=CCC(=C)/C=C/c1ccc(OC)cc1 C14H16O
C -0.3072 -0.1789 -0.2439
H -2.7187 -0.3442 -1.6367
C -3.1686 -1.2082 -4.6833
H 1.5112 3.3134 2.1381
H -1.5456 -0.1656 -2.9231
H -2.4233 -0.5608 -5.1267
H 1.2684 -1.5868 1.5429
C 1.4705 2.2421 2.0177
H -0.6337 -3.9116 -1.5806
H -1.8985 -3.5824 -2.8892
H 0.1830 -2.2246 -0.1857
O 3.0364 1.8083 3.8296
H 3.5141 3.7114 3.1556
H 0.0841 2.3629 0.3950
C -2.1769 -0.8965 -2.4107
C 0.6572 1.6955 1.0261
H -3.9134 -1.6326 -5.3406
C -3.1643 -1.4680 -3.3772
H -0.9009 0.5824 -0.7377
H 2.1588 3.6260 4.3084
C 2.1296 0.0105 2.6452
C 0.5637 0.3214 0.8190
C -1.2953 -1.9148 -1.7272
C 3.1288 3.2034 4.0412
C -0.4199 -1.4543 -0.6539
C 1.3199 -0.5130 1.6583
C 2.2122 1.3945 2.8316
C -1.2813 -3.2083 -2.0861
H 2.7093 -0.6317 3.2928
H 3.8212 3.3366 4.8653
H -3.9209 -2.1262 -2.9641

**C=CCC(=C)/C=C\c1ccc(OC)cc1, C14H16O**

Rotational constants (GHz): 1.083, 0.336, 0.333

31
C=CCC(=C)/C=C\c1ccc(OC)cc1 C14H16O
H -0.3645 2.9015 2.3460
H -3.5103 -0.4222 -2.5481
C 1.1127 2.3980 0.9318
H 1.8952 2.9370 1.4561
C -2.1642 -1.1878 1.1098
H 4.7014 0.3526 -0.6269
H -3.4791 -2.2028 -2.5222
H 3.5869 -0.4800 1.3694
H 1.8210 2.4618 -1.0750
C -3.9128 -1.3129 -2.0629
H -0.7256 -1.0946 2.6826
C -1.2854 -1.2104 -1.1364
C -0.8780 -1.1253 1.6116
H -1.4189 -1.2647 -2.2056
C -0.1219 2.3804 1.4308
O -3.6730 -1.2874 -0.6694
H 0.6525 1.1914 -0.7479
C 1.5930 -1.0167 1.3122
C 0.2334 -1.0739 0.7591
H 3.9324 1.7736 -1.5273
C 2.6884 0.7758 -0.1375
C 1.5176 1.7122 -0.3407
C 3.8379 0.9816 -0.7975
C 2.6371 -0.2863 0.8833
C -2.3752 -1.2245 -0.2710
H -4.9909 -1.3333 -2.1809
H -3.0233 -1.2144 1.7646
H 0.8501 -1.1465 -1.2873
H -0.9183 1.8359 0.9392
H 1.7772 -1.6782 2.1522
C 0.0044 -1.1399 -0.6120

**C=CC/C=C\C(=C)C#CC, C10H12**

Rotational constants (GHz): 1.455, 1.002, 0.624

22
C=CC/C=C\C(=C)C#CC C10H12
H 3.3432 1.7064 -1.4822
H 2.0370 3.0058 -1.6251
H -0.8684 0.8410 2.9461
H 0.5832 -1.6610 -2.5992
H -2.2256 -2.4596 2.1533
C -1.1796 -0.7304 1.5216
C -0.7398 0.6210 1.8926
H -2.1710 -1.0500 3.3590
H 0.0697 2.5022 1.6402
H -0.1627 2.5840 -0.7478
C -0.8018 -1.3097 0.2654
C 0.0400 1.5867 -0.3541
C -0.4507 -1.8153 -0.7743
H -0.6316 0.8896 -0.8511
H 1.7792 0.2374 -0.3320
C 2.3273 2.0190 -1.2887
H 0.5909 -3.2737 -1.8813
C -1.9010 -1.4594 2.3957
H -0.8695 -2.6626 -2.6571
C 1.4634 1.2205 -0.6639
C -0.0141 -2.3835 -2.0446
C -0.2180 1.5915 1.1274

**C=CC/C=C\C(=C)C(C)C, C10H16**

Rotational constants (GHz): 2.720, 0.658, 0.634

26
C=CC/C=C\C(=C)C(C)C C10H16
C -1.2406 -1.7254 0.3674
C -2.1523 -0.9925 1.3498
H -0.5424 1.9251 -0.5978
H 1.2243 -0.7611 1.3294
C -0.2588 -0.7675 -0.2709
C 2.4171 2.2561 -1.6765
H -1.0043 -1.0249 -2.2250
C 1.0206 1.1899 0.6554
H -2.6942 -0.1869 0.8554
C 1.2720 2.8026 -1.2704
H 0.4351 0.1292 -2.0575
H -1.2754 -3.6202 1.4048
C 0.7214 -0.1154 0.6176
H 0.9106 3.6975 -1.7646
H 2.9851 2.6921 -2.4853
C 0.3978 2.2749 -0.1653
H 0.0221 -2.5581 1.9307
H -1.8559 -2.1306 -0.4394
C -0.5398 -2.8942 1.0591
H -1.5686 -0.5566 2.1618
H -2.8776 -1.6795 1.7861
H 2.8087 1.3606 -1.2125
C -0.2780 -0.5352 -1.5893
H 0.1451 3.1106 0.4936
H 1.7796 1.5090 1.3613
H 0.1483 -3.3992 0.3823

**C=CC/C=C/C(=C)C1CCC1, C11H16**

Rotational constants (GHz): 1.789, 0.600, 0.486

27
C=CC/C=C/C(=C)C1CCC1 C11H16
H 1.5253 1.1443 -3.1896
C 2.2900 2.5776 -0.3674
H 1.6279 2.0575 0.3118
C -1.3527 -0.7400 0.3544
H -1.9193 -1.9045 2.1109
H 2.7020 0.1478 -2.3691
H -0.7463 -3.3267 1.0021
H -0.3704 0.3046 2.0015
H 3.1994 2.6769 -2.2418
C 1.9144 0.8868 -2.1996
H -0.0499 0.9015 -1.2077
C -2.5535 0.1668 1.8910
H -1.0266 1.4673 0.8295
H -3.2715 -1.7828 0.9665
C 2.5203 2.1269 -1.5997
C -1.1720 0.4906 1.2862
H -2.6844 0.3009 2.9617
C -2.3947 -1.2740 1.3607
H -3.3461 0.6970 1.3651
H 2.7678 3.4776 -0.0084
H -1.8646 -0.4158 -0.5562
C -0.0022 -2.8276 0.3995
H 1.7729 -1.5421 -1.0080
H 0.8778 -3.3939 0.1255
C -0.1541 -1.5593 -0.0104
C 0.8248 0.2831 -1.3743
C 0.8856 -0.9403 -0.8342